# Binding of pairs of molecules (computed, isolated molecules, best geometry found, against the relaxed molecules far apart, from a machine-learned potential, ±0.004 eV)

pair: energy gained on contact (eV) | closest contact
- OCCCO with N (ammonia): 0.353 | H···N 1.91 Å
- CC(=O)C(O)O with C=C (ethylene): 0.161 | H···C 2.42 Å

17
OCCCO and N, energy gained on contact 0.353 eV
O -2.198 0.638 -1.058
C -1.709 1.569 -0.112
C -1.151 0.904 1.136
C 0.153 0.176 0.879
O -0.068 -0.837 -0.092
H -1.549 -0.075 -1.083
H -2.547 2.214 0.150
H -0.933 2.204 -0.560
H -0.976 1.664 1.901
H -1.889 0.201 1.526
H 0.903 0.889 0.517
H 0.529 -0.262 1.809
H 0.794 -1.184 -0.382
N 2.435 -1.899 -1.040
H 2.192 -2.769 -1.496
H 2.872 -1.315 -1.741
H 3.143 -2.117 -0.352

18
CC(=O)C(O)O and C=C, energy gained on contact 0.161 eV
C -2.476 -0.660 0.749
C -1.226 -0.952 -0.016
O -0.471 -1.866 0.245
C -0.872 -0.001 -1.171
O 0.191 -0.522 -1.890
O -0.598 1.267 -0.633
H -2.538 -1.294 1.627
H -3.334 -0.844 0.102
H -2.498 0.393 1.026
H -1.732 0.141 -1.827
H 0.510 -1.277 -1.374
H 0.267 1.219 -0.204
C 2.667 1.070 0.023
C 2.256 0.395 1.097
H 3.139 2.038 0.117
H 2.540 0.675 -0.976
H 1.790 -0.578 1.013
H 2.384 0.795 2.093